Geometry and vibrations of CO[C@@H](Cl)COC(F)(F)F, C4H6ClF3O2 (calculated, gas phase, Å, at the energy minimum):

Frequencies (harmonic, cm-1): 15, 54, 87, 128, 146, 186, 250, 259, 288, 425, 440, 456, 540, 617, 625, 678, 770, 895, 910, 1081, 1092, 1126, 1184, 1188, 1195, 1230, 1266, 1276, 1308, 1320, 1396, 1451, 1487, 1501, 1510, 1516, 3029, 3069, 3085, 3104, 3153, 3169
Zero-point energy: 69.3 kcal/mol
Entropy at 298.15 K (vibrations below 60 cm^-1 counted as 60): 431.0 J/(mol K)
Rotational constants (GHz): 2.106, 0.531, 0.466

16
CO[C@@H](Cl)COC(F)(F)F
H -1.0284 2.1857 -1.7169
C 0.5960 0.4652 -0.6565
H -1.0569 3.2100 -0.2626
F -0.5191 -1.9041 2.4603
F -2.0320 -2.6995 1.1491
H 0.4407 3.0623 -1.2126
O -0.0931 1.4560 -0.0181
F 0.0249 -3.3079 0.9340
C 0.6856 -0.7366 0.2475
Cl 2.3044 0.9607 -1.0260
O -0.6402 -1.2724 0.3312
H 0.1599 0.2137 -1.6244
C -0.4499 2.5413 -0.8621
H 1.3589 -1.4768 -0.1769
H 1.0336 -0.4214 1.2296
C -0.7843 -2.2763 1.2045